**Vibrations of C=CC[C@@H](O)/C=C/c1ccc(C#N)cc1, C13H13NO (computed, isolated molecules, harmonic)**

Vibrational wavenumbers, cm⁻¹: 17, 35, 61, 78, 98, 122, 149, 163, 220, 254, 287, 299, 386, 405, 406, 438, 463, 481, 514, 551, 554, 621, 657, 711, 749, 757, 833, 848, 849, 875, 882, 912, 951, 962, 974, 989, 1003, 1024, 1038, 1046, 1081, 1129, 1169, 1197, 1218, 1227, 1230, 1271, 1294, 1320, 1326, 1327, 1351, 1353, 1364, 1427, 1442, 1456, 1488, 1547, 1604, 1657, 1689, 1707, 2278, 3039, 3050, 3099, 3141, 3147, 3157, 3170, 3186, 3195, 3211, 3212, 3236, 3774
Zero-point energy: 595 kJ/mol
Entropy at 298.15 K (vibrations below 60 cm^-1 counted as 60): 506.0 J/(mol K)
Rotational constants (GHz): 1.770, 0.211, 0.206